Calculated positions (bohr), displacements from the relaxed shape (bohr), forces (hartree/bohr, ±0.00018) and work on the way back, half of force times distance (hartree), distorted molecules. Atoms in the order of the SMILES, hydrogens last

CO[C@@H](CC=O)CC(C)=O

C1: at (2.706, 0.545, -3.941); moved by (-0.020, -0.060, 0.200); force (0.0194, -0.0248, -0.0296); work (0.0024)
O2: at (2.360, 0.751, -1.188); moved by (-0.131, -0.030, 0.300); force (0.0447, 0.0379, -0.0891); work (0.0169)
C3: at (0.514, -0.835, -0.432); moved by (-0.099, 0.028, 0.073); force (-0.0310, -0.0394, -0.0429); work (0.0006)
C4: at (1.753, -3.149, 0.351); moved by (-0.123, 0.115, -0.090); force (0.0556, -0.0752, 0.0515); work (0.0101)
C5: at (0.185, -5.371, 1.100); moved by (0.076, -0.020, -0.089); force (-0.0125, 0.0563, 0.0067); work (0.0013)
O6: at (-2.013, -4.861, 1.322); moved by (0.154, 0.350, 0.198); force (-0.0411, -0.0279, 0.0029); work (0.0078)
C7: at (-0.834, 0.536, 1.398); moved by (-0.086, -0.030, -0.162); force (-0.0011, -0.0074, 0.1587); work (0.0127)
C8: at (-2.339, 2.616, 0.344); moved by (-0.039, -0.122, -0.176); force (0.0430, 0.0239, 0.3011); work (0.0288)
C9: at (-3.312, 4.674, 2.048); moved by (-0.128, 0.009, -0.367); force (0.0486, -0.0834, 0.1497); work (0.0310)
O10: at (-2.884, 2.905, -1.583); moved by (-0.064, 0.011, 0.120); force (-0.0748, 0.0102, -0.3615); work (0.0192)
H11: at (4.396, 1.553, -4.714); moved by (0.147, -0.312, -0.018); force (-0.0172, 0.0078, 0.0223); work (0.0027)
H12: at (3.321, -1.449, -4.668); moved by (0.117, -0.133, 0.069); force (-0.0185, 0.0223, 0.0251); work (0.0017)
H13: at (1.003, 1.044, -5.159); moved by (0.029, -0.143, -0.097); force (0.0166, -0.0009, 0.0274); work (0.0010)
H14: at (-0.946, -1.298, -1.970); moved by (-0.194, 0.030, 0.012); force (0.0226, 0.0044, 0.0120); work (0.0021)
H15: at (3.129, -3.143, 2.099); moved by (0.026, -0.293, 0.043); force (-0.0232, 0.0189, -0.0267); work (0.0036)
H16: at (3.024, -3.903, -1.016); moved by (-0.110, 0.116, 0.002); force (0.0148, 0.0036, -0.0220); work (0.0006)
H17: at (0.972, -7.073, 1.864); moved by (-0.062, 0.039, 0.036); force (0.0112, -0.0189, -0.0027); work (0.0008)
H18: at (0.844, 1.282, 3.096); moved by (0.227, -0.013, 0.169); force (-0.0520, -0.0139, -0.0515); work (0.0102)
H19: at (-2.116, -0.810, 2.738); moved by (-0.080, -0.124, 0.160); force (0.0254, 0.0344, -0.0363); work (0.0061)
H20: at (-1.664, 5.450, 3.085); moved by (-0.111, -0.238, -0.068); force (-0.0014, -0.0001, -0.0065); work (-0.0003)
H21: at (-4.162, 3.467, 4.018); moved by (-0.070, -0.263, 0.006); force (0.0136, 0.0372, -0.0552); work (0.0055)
H22: at (-4.404, 6.192, 1.668); moved by (0.079, 0.211, 0.138); force (-0.0426, 0.0348, -0.0333); work (0.0003)

Sum of the work: 0.1649 hartree. Energy above the relaxed shape: 0.1675 hartree

OCCCO/C=C\Oc1ccccc1

O1: at (1.906, -3.281, 2.633); moved by (0.000, 0.000, 0.000); force (0.0001, 0.0000, -0.0001); work (0.0000)
C2: at (-0.776, -3.423, 2.498); moved by (0.000, 0.000, 0.000); force (0.0000, -0.0002, -0.0001); work (0.0000)
C3: at (-1.926, -1.821, 4.580); moved by (0.000, 0.000, 0.000); force (-0.0004, -0.0005, 0.0004); work (0.0000)
C4: at (-1.287, 0.943, 4.301); moved by (0.000, 0.000, 0.000); force (0.0001, 0.0007, 0.0001); work (0.0000)
O5: at (-2.266, 1.772, 1.924); moved by (0.000, 0.000, 0.000); force (0.0002, 0.0002, 0.0000); work (0.0000)
C6: at (-1.905, 4.253, 1.436); moved by (0.000, 0.000, 0.000); force (0.0000, 0.0000, 0.0005); work (0.0000)
C7: at (-1.683, 5.109, -0.924); moved by (0.000, 0.000, 0.000); force (0.0001, -0.0006, 0.0001); work (0.0000)
O8: at (-1.811, 3.565, -3.012); moved by (0.000, 0.000, 0.000); force (0.0004, 0.0008, 0.0003); work (0.0000)
C9: at (-0.102, 1.628, -3.228); moved by (0.000, 0.000, 0.000); force (-0.0055, 0.0013, -0.0017); work (0.0000)
C10: at (2.264, 1.653, -2.089); moved by (0.000, 0.000, 0.000); force (-0.0002, -0.0008, -0.0007); work (0.0000)
C11: at (3.916, -0.350, -2.513); moved by (0.000, 0.000, 0.000); force (0.0008, 0.0001, 0.0004); work (0.0000)
C12: at (3.214, -2.378, -4.029); moved by (0.000, 0.000, 0.000); force (-0.0001, 0.0014, 0.0007); work (0.0000)
C13: at (0.835, -2.375, -5.156); moved by (0.000, 0.000, 0.000); force (-0.0037, -0.0014, -0.0027); work (0.0000)
C14: at (-0.820, -0.378, -4.770); moved by (0.000, 0.000, 0.000); force (-0.0661, -0.0005, -0.0315); work (0.0000)
H15: at (2.520, -2.832, 0.988); moved by (0.000, 0.000, 0.000); force (0.0001, 0.0000, 0.0000); work (0.0000)
H16: at (-1.362, -5.387, 2.737); moved by (0.000, 0.000, 0.000); force (-0.0001, 0.0001, -0.0001); work (0.0000)
H17: at (-1.441, -2.769, 0.661); moved by (0.000, 0.000, 0.000); force (0.0000, 0.0000, 0.0001); work (0.0000)
H18: at (-1.218, -2.474, 6.404); moved by (0.000, 0.000, 0.000); force (-0.0001, 0.0001, -0.0002); work (0.0000)
H19: at (-3.975, -2.061, 4.573); moved by (0.000, 0.000, 0.000); force (0.0003, 0.0000, -0.0001); work (0.0000)
H20: at (-2.133, 2.064, 5.817); moved by (0.000, 0.000, 0.000); force (0.0001, -0.0002, -0.0001); work (0.0000)
H21: at (0.759, 1.209, 4.326); moved by (0.000, 0.000, 0.000); force (-0.0001, 0.0000, -0.0001); work (0.0000)
H22: at (-1.835, 5.544, 3.025); moved by (0.000, 0.000, 0.000); force (0.0000, -0.0002, -0.0003); work (0.0000)
H23: at (-1.549, 7.100, -1.333); moved by (0.000, 0.000, 0.000); force (0.0000, 0.0003, -0.0001); work (0.0000)
H24: at (2.802, 3.214, -0.889); moved by (0.000, 0.000, 0.000); force (-0.0001, 0.0001, -0.0001); work (0.0000)
H25: at (5.767, -0.313, -1.645); moved by (0.000, 0.000, 0.000); force (-0.0001, -0.0001, -0.0001); work (0.0000)
H26: at (4.504, -3.928, -4.339); moved by (0.000, 0.000, 0.000); force (-0.0001, -0.0004, -0.0002); work (0.0000)
H27: at (0.265, -3.938, -6.342); moved by (0.000, 0.000, 0.000); force (0.0002, 0.0003, 0.0002); work (0.0000)
H28: at (-3.043, -0.340, -5.802); moved by (-0.371, 0.006, -0.172); force (0.0745, -0.0005, 0.0350); work (0.0168)

Sum of the work: 0.0168 hartree. Energy above the relaxed shape: 0.0205 hartree

NC/C=C\[C@@H](O)c1ccccc1

N1: at (5.833, 0.373, -3.443); moved by (0.009, 0.018, 0.014); force (-0.0068, -0.0179, -0.0128); work (0.0003)
C2: at (4.360, 2.665, -3.464); moved by (0.022, -0.049, -0.052); force (-0.0123, 0.0238, 0.0153); work (0.0011)
C3: at (3.536, 3.287, -0.769); moved by (0.039, 0.006, -0.010); force (-0.0141, -0.0154, 0.0118); work (0.0004)
C4: at (1.805, 1.901, 0.539); moved by (0.028, -0.009, 0.054); force (0.0073, -0.0017, -0.0429); work (0.0010)
C5: at (0.410, -0.368, -0.672); moved by (-0.023, -0.023, -0.018); force (0.0070, 0.0060, 0.0297); work (0.0004)
O6: at (2.029, -2.453, -0.737); moved by (-0.018, 0.022, 0.030); force (0.0267, -0.0037, -0.0191); work (0.0006)
C7: at (-1.953, -1.100, 0.811); moved by (-0.044, -0.091, -0.014); force (0.0136, 0.0518, -0.0124); work (0.0026)
C8: at (-2.205, -3.368, 2.003); moved by (0.002, 0.002, 0.061); force (0.0089, -0.0337, -0.0059); work (0.0002)
C9: at (-4.402, -3.943, 3.273); moved by (-0.016, -0.026, -0.038); force (-0.0241, -0.0011, 0.0243); work (0.0003)
C10: at (-6.341, -2.146, 3.618); moved by (-0.059, -0.026, 0.047); force (0.0469, 0.0070, -0.0335); work (0.0023)
C11: at (-6.021, 0.216, 2.470); moved by (-0.028, -0.029, 0.018); force (0.0093, 0.0142, -0.0042); work (0.0004)
C12: at (-3.773, 0.820, 1.101); moved by (0.045, 0.030, 0.011); force (-0.0296, -0.0257, 0.0157); work (0.0010)
H13: at (6.437, -0.047, -5.212); moved by (-0.018, -0.048, 0.017); force (0.0024, -0.0005, 0.0031); work (0.0000)
H14: at (7.327, 0.572, -2.309); moved by (-0.044, 0.021, 0.040); force (0.0100, 0.0004, 0.0048); work (0.0001)
H15: at (5.425, 4.283, -4.181); moved by (0.041, -0.043, -0.012); force (-0.0007, 0.0008, -0.0020); work (0.0000)
H16: at (2.680, 2.466, -4.664); moved by (-0.022, 0.047, -0.032); force (0.0053, -0.0043, 0.0016); work (0.0002)
H17: at (4.520, 4.786, 0.238); moved by (0.096, -0.039, 0.026); force (-0.0011, -0.0010, -0.0041); work (0.0001)
H18: at (1.322, 2.315, 2.424); moved by (-0.022, -0.052, -0.008); force (-0.0012, 0.0066, 0.0214); work (0.0002)
H19: at (-0.131, 0.202, -2.534); moved by (0.037, 0.038, 0.040); force (-0.0069, 0.0021, -0.0168); work (0.0004)
H20: at (3.529, -1.918, -1.771); moved by (0.003, 0.013, -0.052); force (-0.0187, -0.0066, 0.0145); work (0.0004)
H21: at (-0.728, -4.824, 1.787); moved by (0.000, -0.067, 0.061); force (-0.0088, 0.0122, 0.0011); work (0.0004)
H22: at (-4.662, -5.781, 4.178); moved by (-0.061, -0.025, 0.004); force (0.0044, 0.0051, -0.0048); work (0.0002)
H23: at (-7.934, -2.595, 4.668); moved by (0.038, -0.044, 0.035); force (-0.0280, -0.0063, 0.0161); work (0.0001)
H24: at (-7.491, 1.668, 2.660); moved by (-0.033, 0.012, 0.019); force (0.0073, -0.0070, -0.0001); work (0.0002)
H25: at (-3.593, 2.696, 0.285); moved by (0.004, 0.065, 0.065); force (0.0032, -0.0054, -0.0007); work (0.0002)

Sum of the work: 0.0130 hartree. Energy above the relaxed shape: 0.0130 hartree

CN(C)c1ccc(Cl)[nH]1

C1: at (-0.690, -0.726, -3.820); moved by (0.054, -0.104, 0.108); force (-0.0627, -0.0043, -0.1027); work (0.0070)
N2: at (0.246, 0.781, -1.945); moved by (-0.096, -0.150, -0.002); force (0.0137, 0.0410, 0.0623); work (0.0038)
C3: at (2.981, 1.012, -2.147); moved by (-0.107, -0.048, 0.038); force (-0.0198, 0.1257, -0.0381); work (0.0027)
C4: at (-0.666, 0.188, 0.688); moved by (-0.206, 0.005, 0.221); force (0.0545, -0.0252, -0.2929); work (0.0380)
C5: at (-1.635, -1.969, 1.124); moved by (0.105, -0.060, -0.192); force (-0.0256, 0.0416, 0.1596); work (0.0179)
C6: at (-2.072, -1.459, 3.866); moved by (0.060, 0.144, -0.108); force (-0.0839, -0.1840, 0.0271); work (0.0172)
C7: at (-0.968, 0.561, 4.541); moved by (0.092, -0.088, -0.076); force (0.0342, 0.0875, 0.0246); work (0.0032)
Cl8: at (-0.873, 2.089, 7.371); moved by (-0.033, -0.055, -0.098); force (0.0028, 0.0024, 0.0003); work (0.0001)
N9: at (-0.047, 1.697, 2.289); moved by (-0.016, -0.040, -0.214); force (-0.0403, -0.0644, 0.1786); work (0.0175)
H10: at (-0.192, -2.793, -4.008); moved by (-0.102, -0.203, -0.170); force (0.0035, 0.0167, 0.0096); work (0.0027)
H11: at (-0.144, 0.223, -6.037); moved by (0.054, 0.064, -0.287); force (-0.0142, -0.0273, 0.0661); work (0.0107)
H12: at (-2.924, -0.605, -3.763); moved by (-0.132, -0.009, 0.015); force (0.0442, -0.0064, -0.0026); work (0.0029)
H13: at (4.092, 2.354, -0.863); moved by (0.214, 0.110, -0.160); force (-0.0305, -0.0102, -0.0121); work (0.0029)
H14: at (3.723, -0.611, -1.827); moved by (-0.238, 0.205, 0.233); force (0.0571, -0.1138, 0.0130); work (0.0169)
H15: at (3.389, 1.707, -4.180); moved by (-0.169, -0.191, -0.177); force (-0.0033, -0.0142, 0.0332); work (0.0013)
H16: at (-2.240, -3.393, 0.208); moved by (0.092, 0.098, 0.023); force (-0.0365, -0.0924, -0.0688); work (0.0070)
H17: at (-3.163, -3.084, 5.339); moved by (-0.103, -0.200, 0.093); force (0.0370, 0.0582, -0.0460); work (0.0099)
H18: at (0.567, 3.223, 2.368); moved by (-0.084, -0.279, -0.044); force (0.0699, 0.1693, -0.0111); work (0.0263)

Sum of the work: 0.1881 hartree. Energy above the relaxed shape: 0.1879 hartree